Calculated tautomers (isolated molecules, 298.15 K, ±2 kJ/mol):

tautomer A,tautomer B,ΔH (A to B) (kJ/mol),ΔG (A to B) (kJ/mol),B at equilibrium (%)
CC(=O)OC1CC(C(=O)O)C(=O)O1,C=C(O)OC1CC(C(=O)O)C(=O)O1,108.7,109.0,<1
CC(=O)OC1CC(C(=O)O)C(=O)O1,CC(=O)OC1CC(C(=O)O)=C(O)O1,37.6,38.2,<1
CC(=O)OC1CC(C(=O)O)C(=O)O1,CC(=O)OC1CC(=C(O)O)C(=O)O1,38.5,39.4,<1
CC(=O)OC1CC(C(=O)O)C(=O)O1,C=C(O)OC1CC(C(=O)O)=C(O)O1,148.5,151.5,<1
CC(=O)OC1CC(C(C)(C)C)C(=O)O1,CC(=O)OC1CC(C(C)(C)C)=C(O)O1,102.9,100.3,<1
CC(=O)OC1CC(C(C)(C)C)C(=O)O1,C=C(O)OC1CC(C(C)(C)C)=C(O)O1,205.4,205.8,<1
CC(=O)OC1CC(C(C)(C)C)C(=O)O1,C=C(O)OC1CC(C(C)(C)C)C(=O)O1,105.4,108.2,<1
CC(=O)OC1CC(C(C)C)OC1=O,CC(=O)OC1=C(O)OC(C(C)C)C1,101.8,102.1,<1
CC(=O)OC1CC(C(C)C)OC1=O,C=C(O)OC1CC(C(C)C)OC1=O,100.4,105.8,<1
CC(=O)OC1CC(C(C)C)OC1=O,C=C(O)OC1=C(O)OC(C(C)C)C1,221.6,222.9,<1
CC(=O)OC1CC(C(F)(F)F)C(=O)O1,C=C(O)OC1CC(C(F)(F)F)C(=O)O1,104.9,106.5,<1
CC(=O)OC1CC(C(F)(F)F)C(=O)O1,C=C(O)OC1CC(C(F)(F)F)=C(O)O1,185.3,185.8,<1
CC(=O)OC1CC(C(F)(F)F)C(=O)O1,CC(=O)OC1CC(C(F)(F)F)=C(O)O1,79.6,77.4,<1
CC(=O)OC1CC(C(N)=O)C(=O)O1,C=C(O)OC1CC(C(=N)O)C(=O)O1,166.3,169.2,<1
CC(=O)OC1CC(C(N)=O)C(=O)O1,CC(=O)OC1CC(C(=N)O)=C(O)O1,119.4,120.1,<1
CC(=O)OC1CC(C(N)=O)C(=O)O1,C=C(O)OC1CC(C(N)=O)=C(O)O1,157.7,160.6,<1
CC(=O)OC1CC(C(N)=O)C(=O)O1,C=C(O)OC1CC(C(=N)O)=C(O)O1,221.7,226.3,<1
CC(=O)OC1CC(C(N)=O)OC1=O,C=C(O)OC1=C(O)OC(C(N)=O)C1,220.6,218.7,<1
CC(=O)OC1CC(C(N)=O)OC1=O,C=C(O)OC1CC(C(N)=O)OC1=O,109.6,114.0,<1
CC(=O)OC1CC(C(N)=O)OC1=O,CC(=O)OC1CC(C(=N)O)OC1=O,55.0,51.6,<1
CC(=O)OC1CC(C(N)=O)OC1=O,CC(=O)OC1=C(O)OC(C(=N)O)C1,153.1,151.1,<1
CC(=O)OC1CC(C)C(=O)O1,C=C(O)OC1CC(C)C(=O)O1,105.4,108.3,<1
CC(=O)OC1CC(C)C(=O)O1,CC(=O)OC1CC(C)=C(O)O1,97.0,94.0,<1
CC(=O)OC1CC(C)C(=O)O1,C=C(O)OC1CC(C)=C(O)O1,201.7,202.0,<1
CC(=O)OC1CC(C2CC2)C(=O)O1,C=C(O)OC1CC(C2CC2)=C(O)O1,200.6,204.3,<1
CC(=O)OC1CC(C2CC2)C(=O)O1,C=C(O)OC1CC(C2CC2)C(=O)O1,106.7,110.1,<1
CC(=O)OC1CC(C2CC2)C(=O)O1,CC(=O)OC1CC(C2CC2)=C(O)O1,94.6,93.0,<1
CC(=O)OC1CC(C=O)C(=O)O1,CC(=O)OC1CC(=CO)C(=O)O1,-3.4,0.3,47
CC(=O)OC1CC(C=O)C(=O)O1,C=C(O)OC1CC(=CO)C(=O)O1,102.6,108.9,<1
CC(=O)OC1CC(C=O)C(=O)O1,CC(=O)OC1CC(C=O)=C(O)O1,34.2,38.1,<1
CC(=O)OC1CC(C=O)C(=O)O1,C=C(O)OC1CC(C=O)C(=O)O1,105.6,108.5,<1
CC(=O)OC1CC(C=O)OC1=O,CC(=O)OC1=C(O)OC(=CO)C1,124.0,121.1,<1
CC(=O)OC1CC(C=O)OC1=O,CC(=O)OC1CC(=CO)OC1=O,25.7,22.0,<1
CC(=O)OC1CC(C=O)OC1=O,C=C(O)OC1=C(O)OC(=CO)C1,246.1,244.5,<1
CC(=O)OC1CC(C=O)OC1=O,C=C(O)OC1=C(O)OC(C=O)C1,227.8,223.1,<1
CC(=O)OC1CC(F)C(=O)O1,C=C(O)OC1CC(F)C(=O)O1,105.8,108.6,<1
CC(=O)OC1CC(F)C(=O)O1,CC(=O)OC1CC(F)=C(O)O1,113.5,110.9,<1
CC(=O)OC1CC(F)C(=O)O1,C=C(O)OC1CC(F)=C(O)O1,218.8,219.7,<1
CC(=O)OC1CC(F)OC1=O,CC(=O)OC1=C(O)OC(F)C1,97.5,96.8,<1
CC(=O)OC1CC(F)OC1=O,C=C(O)OC1CC(F)OC1=O,104.4,108.1,<1
CC(=O)OC1CC(F)OC1=O,C=C(O)OC1=C(O)OC(F)C1,211.3,213.3,<1